# Bond lengths and angles, computed (isolated molecules, atoms numbered as in the SMILES, hydrogens last)

## COC/C=C/[C@@H](O)N(C)C

| bond | length (Å) |
| --- | --- |
| C1-O2 | 1.410 |
| O2-C3 | 1.416 |
| C3-C4 | 1.498 |
| C4=C5 | 1.332 |
| C5-C6 | 1.500 |
| C6-O7 | 1.410 |
| C6-N8 | 1.457 |
| N8-C9 | 1.456 |
| N8-C10 | 1.451 |
| C1-H11 | 1.086 |
| C1-H12 | 1.095 |
| C1-H13 | 1.093 |
| C3-H14 | 1.089 |
| C3-H15 | 1.096 |
| C4-H16 | 1.086 |
| C5-H17 | 1.085 |
| C6-H18 | 1.095 |
| O7-H19 | 0.962 |
| C9-H20 | 1.089 |
| C9-H21 | 1.087 |
| C9-H22 | 1.098 |
| C10-H23 | 1.089 |
| C10-H24 | 1.099 |
| C10-H25 | 1.089 |

| angle | value (degrees) |
| --- | --- |
| C1-O2-C3 | 112.3 |
| O2-C3-C4 | 112.7 |
| C3-C4-C5 | 123.8 |
| C4-C5-C6 | 123.6 |
| C5-C6-O7 | 106.8 |
| C5-C6-N8 | 115.0 |
| O7-C6-N8 | 109.1 |
| C6-N8-C9 | 113.4 |
| C6-N8-C10 | 112.1 |
| C9-N8-C10 | 110.8 |

## O/N=C/Cc1c[nH]c(CBr)c1

| bond | length (Å) |
| --- | --- |
| O1-N2 | 1.405 |
| N2=C3 | 1.273 |
| C3-C4 | 1.495 |
| C4-C5 | 1.499 |
| C5:C6 | 1.374 |
| C6:N7 | 1.369 |
| N7:C8 | 1.369 |
| C8-C9 | 1.470 |
| C9-Br10 | 1.972 |
| C8:C11 | 1.375 |
| C11:C5 | 1.424 |
| O1-H12 | 0.959 |
| C3-H13 | 1.088 |
| C4-H14 | 1.092 |
| C4-H15 | 1.090 |
| C6-H16 | 1.076 |
| N7-H17 | 1.003 |
| C9-H18 | 1.085 |
| C9-H19 | 1.083 |
| C11-H20 | 1.077 |

| angle | value (degrees) |
| --- | --- |
| O1-N2-C3 | 110.5 |
| N2-C3-C4 | 119.5 |
| C3-C4-C5 | 111.3 |
| C4-C5-C6 | 126.8 |
| C4-C5-C11 | 126.4 |
| C6-C5-C11 | 106.8 |
| C5-C6-N7 | 108.2 |
| C6-N7-C8 | 109.7 |
| N7-C8-C9 | 122.2 |
| N7-C8-C11 | 107.6 |
| C9-C8-C11 | 130.2 |
| C8-C9-Br10 | 112.0 |
| C8-C11-C5 | 107.7 |

## C=C(C)CC(=O)OC(=O)CC#N

| bond | length (Å) |
| --- | --- |
| C1=C2 | 1.333 |
| C2-C3 | 1.498 |
| C2-C4 | 1.501 |
| C4-C5 | 1.501 |
| C5=O6 | 1.195 |
| C5-O7 | 1.382 |
| O7-C8 | 1.379 |
| C8=O9 | 1.188 |
| C8-C10 | 1.522 |
| C10-C11 | 1.460 |
| C11#N12 | 1.156 |
| C1-H13 | 1.081 |
| C1-H14 | 1.081 |
| C3-H15 | 1.087 |
| C3-H16 | 1.090 |
| C3-H17 | 1.092 |
| C4-H18 | 1.092 |
| C4-H19 | 1.092 |
| C10-H20 | 1.087 |
| C10-H21 | 1.089 |

| angle | value (degrees) |
| --- | --- |
| C1-C2-C3 | 123.1 |
| C1-C2-C4 | 120.4 |
| C3-C2-C4 | 116.5 |
| C2-C4-C5 | 113.2 |
| C4-C5-O6 | 128.1 |
| C4-C5-O7 | 110.1 |
| O6-C5-O7 | 121.8 |
| C5-O7-C8 | 118.6 |
| O7-C8-O9 | 120.3 |
| O7-C8-C10 | 116.6 |
| O9-C8-C10 | 123.0 |
| C8-C10-C11 | 113.0 |
| C10-C11-N12 | 177.4 |

## Oc1cccc(F)c1

| bond | length (Å) |
| --- | --- |
| O1-C2 | 1.361 |
| C2:C3 | 1.392 |
| C3:C4 | 1.387 |
| C4:C5 | 1.392 |
| C5:C6 | 1.381 |
| C6-F7 | 1.343 |
| C6:C8 | 1.384 |
| C8:C2 | 1.390 |
| O1-H9 | 0.959 |
| C3-H10 | 1.079 |
| C4-H11 | 1.080 |
| C5-H12 | 1.078 |
| C8-H13 | 1.081 |

| angle | value (degrees) |
| --- | --- |
| O1-C2-C3 | 117.3 |
| O1-C2-C8 | 122.1 |
| C3-C2-C8 | 120.6 |
| C2-C3-C4 | 119.4 |
| C3-C4-C5 | 121.3 |
| C4-C5-C6 | 117.6 |
| C5-C6-F7 | 119.1 |
| C5-C6-C8 | 123.0 |
| F7-C6-C8 | 117.9 |
| C6-C8-C2 | 118.2 |